Conformers (calculated, isolated molecules, atoms numbered as in the SMILES, hydrogens last, machine-learned potential, ±0.4 kJ/mol)

C=CCNS(=O)(=O)c1cccc(S)c1:

conformer	shape	ΔE (kJ/mol)
1	C1-C2-C3-N4 -121°; C2-C3-N4-S5 -169°; C3-N4-S5-O6 51°; N4-S5-C8-C9 91°; C11-C12-S13-H24 178°	0.0
2	C1-C2-C3-N4 121°; C2-C3-N4-S5 166°; C3-N4-S5-O6 -51°; N4-S5-C8-C9 86°; C11-C12-S13-H24 1°	0.7
3	C1-C2-C3-N4 9°; C2-C3-N4-S5 -166°; C3-N4-S5-O6 -176°; N4-S5-C8-C9 -83°; C11-C12-S13-H24 -176°	1.8
4	C1-C2-C3-N4 10°; C2-C3-N4-S5 -166°; C3-N4-S5-O6 -177°; N4-S5-C8-C9 91°; C11-C12-S13-H24 173°	2.0
5	C1-C2-C3-N4 10°; C2-C3-N4-S5 -166°; C3-N4-S5-O6 52°; N4-S5-C8-C9 92°; C11-C12-S13-H24 -1°	2.9

C=Cc1cccc(S(=O)(=O)NCC#N)c1:

conformer	shape	ΔE (kJ/mol)
1	C1-C2-C3-C4 -164°; C6-C7-S8-O9 150°; C7-S8-N11-C12 64°; S8-N11-C12-C13 -85°	0.0
2	C1-C2-C3-C4 6°; C6-C7-S8-O9 -14°; C7-S8-N11-C12 -65°; S8-N11-C12-C13 84°	0.4
3	C1-C2-C3-C4 156°; C6-C7-S8-O9 152°; C7-S8-N11-C12 -106°; S8-N11-C12-C13 79°	4.1
4	C1-C2-C3-C4 -15°; C6-C7-S8-O9 -165°; C7-S8-N11-C12 63°; S8-N11-C12-C13 173°	6.0
5	C1-C2-C3-C4 172°; C6-C7-S8-O9 -40°; C7-S8-N11-C12 83°; S8-N11-C12-C13 -171°	7.2